Calculated reaction energies (isolated molecules, 298.15 K, machine-learned potential, ±0.03 eV)

reaction,reaction enthalpy (eV),Gibbs energy of reaction (eV),log10 K
COP(=O)(CCCSC)OC + C -> CCCSC + COP(C)(=O)OC,0.105,-0.031,0.5
COP(=O)(CCCSC)OC + C -> CCP(=O)(OC)OC + CCSC,0.163,0.034,-0.6
COP(=O)(CCCSC)OC + O -> CO + COP(=O)(O)CCCSC,0.120,0.074,-1.3
COP(=O)(CCCSC)OC + ClCl -> COP(=O)(CC(Cl)CSC)OC + Cl,-1.288,-1.250,21.1